## Bonds broken and formed, computed (gas phase, 298.15 K, bond dissociation enthalpies in kJ/mol, ±2 kJ/mol)

NC(=O)c1csc(S)n1 + ammonia, N -> NC(=O)c1csc(N)n1 + hydrogen sulfide, S: ΔH -13.0 kJ/mol
  broken: C-S in NC(=O)c1csc(S)n1 364.3, N-H in ammonia, N 448.6
  formed: C-N in NC(=O)c1csc(N)n1 445.4, S-H in hydrogen sulfide, S 380.5